Computed positions (Å), relaxed molecules. Atoms in no particular order

atom x y z
H1 0.67 0.60 -2.07
C2 2.61 0.24 2.22
H3 -1.82 -0.14 0.72
C4 0.12 -0.37 -0.18
C5 -2.58 1.14 -1.91
H6 2.83 0.01 0.06
C7 -0.15 0.59 -1.35
H8 3.55 -0.26 2.44
C9 -1.47 0.12 -2.00
H10 0.72 -1.22 -0.55
C11 -1.27 -0.90 0.17
C12 1.33 -0.62 2.15
H13 -1.48 -2.03 -1.66
H14 1.55 -1.63 1.80
H15 -1.37 -0.13 -3.06
H16 0.29 1.12 1.34
H17 2.48 1.07 2.91
C18 0.86 0.27 0.96
H19 -3.52 0.83 -2.41
C20 2.34 0.68 0.77
C21 -1.90 -1.13 -1.20
H22 -1.24 -1.80 0.79
O23 -2.52 2.19 -1.33
H24 -0.28 1.60 -0.98
H25 2.55 1.71 0.49
H26 -2.99 -1.26 -1.16
H27 0.69 -0.68 3.03

SMILES: O=C[C@@H]1CC[C@H](C2CCC2)C1


atom x y z
C1 0.22 0.50 -0.14
C2 -1.18 -2.82 -0.45
H3 1.37 3.36 1.29
H4 -1.86 -4.13 1.13
N5 -0.58 -1.05 1.52
H6 1.20 2.30 -2.85
H7 -1.41 -3.50 -1.26
C8 1.34 2.95 -0.81
H9 0.37 1.16 1.89
C10 -1.44 -3.18 0.87
C11 -1.11 -2.23 1.83
C12 1.11 2.65 0.53
C13 1.02 2.05 -1.81
C14 0.46 0.82 -1.47
Cl15 2.04 4.47 -1.23
C16 0.55 1.42 0.86
C17 -0.37 -0.81 0.22
H18 0.20 0.11 -2.24
N19 -0.66 -1.65 -0.78
H20 -1.27 -2.42 2.88

SMILES: Clc1ccc(-c2ncccn2)cc1